# Reaction thermochemistry, computed (isolated molecules, 298.15 K, machine-learned potential, ±2 kJ/mol)

reaction: type, reaction enthalpy (kJ/mol)
COc1cc(C=O)on1 + ClCl → COc1noc(C=O)c1Cl + Cl: chlorination of the aromatic ring, -95.3
C=CC1CC1S(C)=O + ClCl → C=CC1CC1S(=O)CCl + Cl: chlorination of a saturated carbon, -105.2
Cc1nc[nH]c1O + ClCl → Oc1[nH]cnc1CCl + Cl: chlorination of a saturated carbon, -123.6
Cc1ccc(CN)o1 + C → CN + Cc1ccc(C)o1: exchange of groups with methane, 16.4
CC(=O)c1ccc(O)o1 + O[N+](=O)[O-] → CC(=O)c1cc([N+](=O)[O-])c(O)o1 + O: nitration of the aromatic ring with nitric acid, -135.5
Cc1cc(C(=O)O)no1 → Cc1ccno1 + O=C=O: loss of carbon dioxide, -31.4